**Conformers (calculated, isolated molecules, atoms numbered as in the SMILES, hydrogens last, ±0.1 kcal/mol)**

COC(=O)c1cc(N)n[nH]1:

conformer: shape, ΔE (kcal/mol)
1: C1-O2-C3-O4 0°; O2-C3-C5-C6 1°; C6-C7-N8-H15 -41°, 0.00
2: C1-O2-C3-O4 0°; O2-C3-C5-C6 -179°; C6-C7-N8-H15 -40°, 0.81

C[Si](C)(C)[C@H]1CCC[C@H]([Si](C)(C)C)C1:

1: C1-Si2-C5-C6 -64°; C8-C9-Si10-C11 -176°; Si2 on C5 equatorial; Si10 on C9 axial, 0.00
2: C1-Si2-C5-C6 64°; C8-C9-Si10-C11 -174°, 2.98
3: C1-Si2-C5-C6 48°; C8-C9-Si10-C11 49°, 2.99

C[Si](C)(C)[C@H]1CCC[C@@H]([Si](C)(C)C)C1:

1: C1-Si2-C5-C6 -63°; C8-C9-Si10-C11 -58°; Si2 on C5 equatorial; Si10 on C9 equatorial, 0.00
2: C1-Si2-C5-C6 180°; C8-C9-Si10-C11 66°; Si2 on C5 equatorial; Si10 on C9 equatorial, 0.03
3: C1-Si2-C5-C6 172°; C8-C9-Si10-C11 176°, 5.53

C[Si](C)(C)CSSCN:

1: C1-Si2-C5-S6 59°; Si2-C5-S6-S7 180°; C5-S6-S7-C8 -84°; S6-S7-C8-N9 -61°; S7-C8-N9-H23 60°, 0.00
2: C1-Si2-C5-S6 56°; Si2-C5-S6-S7 173°; C5-S6-S7-C8 -96°; S6-S7-C8-N9 58°; S7-C8-N9-H23 56°, 0.71
3: C1-Si2-C5-S6 -179°; Si2-C5-S6-S7 87°; C5-S6-S7-C8 87°; S6-S7-C8-N9 59°; S7-C8-N9-H23 58°, 0.92
4: C1-Si2-C5-S6 -62°; Si2-C5-S6-S7 -85°; C5-S6-S7-C8 -97°; S6-S7-C8-N9 59°; S7-C8-N9-H23 -63°, 1.52
5: C1-Si2-C5-S6 61°; Si2-C5-S6-S7 -177°; C5-S6-S7-C8 -85°; S6-S7-C8-N9 180°; S7-C8-N9-H23 60°, 1.65

C=C[C@H](OC/C=C/OC(F)(F)F)C(=O)O:

1: C1-C2-C3-O4 2°; C2-C3-O4-C5 87°; C3-O4-C5-C6 -169°; O4-C5-C6-C7 7°; C6-C7-O8-C9 -176°; hydrogen bond O15-H···O4 1.91 Å, 0.00
2: C1-C2-C3-O4 -131°; C2-C3-O4-C5 171°; C3-O4-C5-C6 176°; O4-C5-C6-C7 115°; C6-C7-O8-C9 -179°, 0.56
3: C1-C2-C3-O4 -119°; C2-C3-O4-C5 76°; C3-O4-C5-C6 -174°; O4-C5-C6-C7 8°; C6-C7-O8-C9 176°; hydrogen bond O15-H···O4 1.90 Å, 0.65
4: C1-C2-C3-O4 0°; C2-C3-O4-C5 166°; C3-O4-C5-C6 -175°; O4-C5-C6-C7 -118°; C6-C7-O8-C9 -5°, 0.66
5: C1-C2-C3-O4 -7°; C2-C3-O4-C5 123°; C3-O4-C5-C6 -179°; O4-C5-C6-C7 4°; C6-C7-O8-C9 -178°; hydrogen bond O15-H···O4 1.93 Å, 0.79

O=C(O)c1cnc(C(=O)O)cn1:

1: O1-C2-O3-H13 180°; O1-C2-C4-C5 0°; N6-C7-C8-O9 180°; C7-C8-O10-H15 0°; hydrogen bond O3-H···N12 2.04 Å; hydrogen bond O10-H···N6 2.04 Å, 0.00
2: O1-C2-O3-H13 0°; O1-C2-C4-C5 -1°; N6-C7-C8-O9 -180°; C7-C8-O10-H15 0°; hydrogen bond O10-H···N6 2.03 Å, 2.01
3: O1-C2-O3-H13 0°; O1-C2-C4-C5 -180°; N6-C7-C8-O9 -180°; C7-C8-O10-H15 0°; hydrogen bond O10-H···N6 2.03 Å, 3.23
4: O1-C2-O3-H13 0°; O1-C2-C4-C5 1°; N6-C7-C8-O9 -179°; C7-C8-O10-H15 180°, 4.30
5: O1-C2-O3-H13 0°; O1-C2-C4-C5 -180°; N6-C7-C8-O9 180°; C7-C8-O10-H15 -180°, 5.39